Computed bond dissociation enthalpies (isolated molecules, 298.15 K, ±0.5 kcal/mol)

CCC(O)CC#N:

bond: radicals formed | bond dissociation enthalpy (kcal/mol)
C-C: methyl radical, [CH3] + [CH2]C(O)CC#N | 91.2
C-C: ethyl radical, [CH2]C + N#CC[CH]O | 88.1
C-O: CC[CH]CC#N + hydroxyl radical, [OH] | 97.2
C-C: CC[CH]O + [CH2]C#N | 81.4
C-C: [CH2]C(O)CC + [C]#N | 122.3
C-H: [CH2]CC(O)CC#N + hydrogen atom, [H] | 101.5
C-H: C[CH]C(O)CC#N + hydrogen atom, [H] | 99.8
C-H: CC[C](O)CC#N + hydrogen atom, [H] | 95.9
O-H: CCC([O])CC#N + hydrogen atom, [H] | 107.3
C-H: CCC(O)[CH]C#N + hydrogen atom, [H] | 95.8

COc1cccc([N+](=O)[O-])c1:

C-O: methyl radical, [CH3] + [O]c1cccc([N+](=O)[O-])c1 | 68.4
C-O: methoxy radical, C[O] + O=[N+]([O-])c1c[c]ccc1 | 103.0
C-H: [CH2]Oc1cccc([N+](=O)[O-])c1 + hydrogen atom, [H] | 98.5
C-H: COc1[c]ccc([N+](=O)[O-])c1 + hydrogen atom, [H] | 113.8
C-H: COc1c[c]cc([N+](=O)[O-])c1 + hydrogen atom, [H] | 113.5
C-H: COc1cc[c]c([N+](=O)[O-])c1 + hydrogen atom, [H] | 116.4
C-H: COc1[c]c([N+](=O)[O-])ccc1 + hydrogen atom, [H] | 115.6
C-N: COc1c[c]ccc1 + O=[N+][O-] | 73.8

O=CCN=Cc1ccc(Cl)cc1:

C-C: formyl radical, [CH]=O + [CH2]N=Cc1ccc(Cl)cc1 | 65.8
C-N: [CH2]C=O + [N]=Cc1ccc(Cl)cc1 | 69.0
C-C: [CH]=NCC=O + Clc1cc[c]cc1 | 107.5
C-Cl: O=CCN=Cc1cc[c]cc1 + chlorine atom, [Cl] | 97.0
C-H: O=[C]CN=Cc1ccc(Cl)cc1 + hydrogen atom, [H] | 90.0
C-H: O=C[CH]N=Cc1ccc(Cl)cc1 + hydrogen atom, [H] | 76.8
C-H: O=CCN=[C]c1ccc(Cl)cc1 + hydrogen atom, [H] | 98.9
C-H: O=CCN=Cc1[c]cc(Cl)cc1 + hydrogen atom, [H] | 113.4
C-H: O=CCN=Cc1c[c]c(Cl)cc1 + hydrogen atom, [H] | 114.5

C[Si](C)(C)c1nnn[nH]1:

C-Si: methyl radical, [CH3] + C[Si](C)c1nnn[nH]1 | 92.9
C-Si: C[Si](C)C + [c]1nnn[nH]1 | 116.3
C-H: [CH2][Si](C)(C)c1nnn[nH]1 + hydrogen atom, [H] | 101.1
N-H: C[Si](C)(C)C1=NN=N[N]1 + hydrogen atom, [H] | 111.3